Heats of reaction (computed, gas phase, 298.15 K, ±0.4 kcal/mol)

reaction: heat of reaction (kcal/mol); ΔG (kcal/mol); log10 K
C=CCCl + Cl (hydrogen chloride) → CC(Cl)CCl: -18.1; -7.3; 5.3
C=CCCl + C (methane) → C=C (ethylene) + CCCl (chloroethane): 3.7; 3.0; -2.2
C=CCN + Br (hydrogen bromide) → NCCCBr: -17.7; -7.3; 5.4
C=CCN + C=CC=C (1,3-butadiene) → NCC1CC=CCC1: -39.4; -25.0; 18.3
C=CCO (allyl alcohol) + Cl (hydrogen chloride) → CC(Cl)CO: -19.6; -8.7; 6.4
C=CCO (allyl alcohol) + [H][H] (hydrogen) → CCCO (1-propanol): -30.7; -22.1; 16.2